# Deprotonation enthalpies of C=CC(S)CC(C=C)C(C)=O (computed, isolated molecules, 298.15 K, from a machine-learned potential, ±0.02 eV)

ion formed	atom	deprotonation enthalpy (eV)
C=CC([S-])CC(C=C)C(C)=O	S	14.811
C=C[C-](CC(S)C=C)C(C)=O	C	15.145
C=CC(S)CC(C=C)C([CH2-])=O	C	15.576